A relaxed molecule: computed positions (Å); atoms in the order of the SMILES, hydrogens last

# CSCC(=O)NCc1cccs1

23
CSCC(=O)NCc1cccs1
C -0.336 -0.950 2.162
S -1.709 -1.930 1.524
C -0.873 -2.674 0.110
C -0.348 -1.673 -0.907
O 0.740 -1.824 -1.435
N -1.181 -0.638 -1.191
C -0.663 0.521 -1.902
C 0.145 1.408 -1.003
C 1.477 1.311 -0.708
C 1.889 2.236 0.290
C 0.860 3.012 0.742
S -0.608 2.628 -0.051
H 0.495 -1.599 2.429
H -0.012 -0.207 1.434
H -0.696 -0.442 3.054
H -0.027 -3.276 0.437
H -1.601 -3.330 -0.366
H -1.925 -0.489 -0.526
H -1.503 1.058 -2.336
H -0.032 0.155 -2.709
H 2.121 0.584 -1.180
H 2.901 2.324 0.655
H 0.890 3.797 1.478

Double bond: C4=O5
Aromatic bonds: C8:C9, C8:S12, C9:C10, C10:C11, C11:S12

Angles: C1–S2–C3 99°, S2–C3–C4 114°, C3–C4–O5 121°, C3–C4–N6 115°, O5–C4–N6 123°, C4–N6–C7 119°, N6–C7–C8 112°, C7–C8–C9 128°, C7–C8–S12 121°, C9–C8–S12 111°, C8–C9–C10 113°, C9–C10–C11 113°, C10–C11–S12 111°, C8–S12–C11 92°